Enthalpies of isomers, calculated (isolated molecules, 298.15 K):

**C16H13N (±0.7 kcal/mol)**

| isomer | enthalpy above the lowest of these (kcal/mol) |
| --- | --- |
| Nc1cccc2ccc(-c3ccccc3)cc12 | 0.0 |
| c1ccc(Cc2ccc3ccccc3n2)cc1 | 5.5 |
| N#Cc1ccc(-c2cccc(C3CC3)c2)cc1 | 32.5 |
| N#Cc1cccc(/C=C/Cc2ccccc2)c1 | 27.1 |

**C12H16O3S (±0.3 kcal/mol)**

| isomer | enthalpy above the lowest of these (kcal/mol) |
| --- | --- |
| CC(=O)[C@H]1CCC[C@H](COc2cccs2)O1 | 1.6 |
| CC(=O)[C@H]1CCC[C@@H](COc2cccs2)O1 | 0.0 |

**C16H27N4OPS (±0.3 kcal/mol)**

| isomer | enthalpy above the lowest of these (kcal/mol) |
| --- | --- |
| CP(C)c1csnc1NC(=O)N[C@H]1CCN[C@@H]2CCCC[C@H]2C1 | 2.8 |
| CP(C)c1csnc1NC(=O)N[C@H]1CCN[C@@H]2CCCC[C@@H]2C1 | 0.5 |
| CP(C)c1csnc1NC(=O)N[C@H]1CCN[C@H]2CCCC[C@H]2C1 | 0.0 |
| CP(C)c1csnc1NC(=O)N[C@H]1CCN[C@H]2CCCC[C@@H]2C1 | 2.6 |